# Calculated bond dissociation enthalpies (gas phase, 298.15 K, ±0.6 kcal/mol)

## CCCC(=O)Nc1cccc(CO)c1

bond	radicals formed	bond dissociation enthalpy (kcal/mol)
C-H	CCCC(=O)Nc1[c]c(CO)ccc1 + [H] (hydrogen atom)	113.8
C-H	CCCC(=O)Nc1cc[c]c(CO)c1 + [H] (hydrogen atom)	113.4
C-H	CCCC(=O)Nc1[c]ccc(CO)c1 + [H] (hydrogen atom)	113.3
C-H	CCCC(=O)Nc1c[c]cc(CO)c1 + [H] (hydrogen atom)	112.6
C-N	CCCC([NH])=O + OCc1c[c]ccc1	110.3
O-H	CCCC(=O)Nc1cccc(C[O])c1 + [H] (hydrogen atom)	104.7
C-H	[CH2]CCC(=O)Nc1cccc(CO)c1 + [H] (hydrogen atom)	101.7
C-C	CCCC(=O)Nc1c[c]ccc1 + [CH2]O	99.3
C-H	C[CH]CC(=O)Nc1cccc(CO)c1 + [H] (hydrogen atom)	98.4
N-H	CCCC(=O)[N]c1cccc(CO)c1 + [H] (hydrogen atom)	96.3
C-H	CC[CH]C(=O)Nc1cccc(CO)c1 + [H] (hydrogen atom)	93.7
C-C	[CH3] (methyl radical) + [CH2]CC(=O)Nc1cccc(CO)c1	90.1
C-C	[CH2]CC + O=[C]Nc1cccc(CO)c1	87.7
C-C	[CH2]C (ethyl radical) + [CH2]C(=O)Nc1cccc(CO)c1	85.4
C-N	CCC[C]=O + [NH]c1cccc(CO)c1	83.5
C-H	CCCC(=O)Nc1cccc([CH]O)c1 + [H] (hydrogen atom)	83.3
C-O	[CH2]c1cccc(NC(=O)CCC)c1 + [OH] (hydroxyl radical)	81.7

## COC(=O)C=C(C)c1ccc(Cl)cc1

bond	radicals formed	bond dissociation enthalpy (kcal/mol)
C-H	COC(=O)C=C(C)c1c[c]c(Cl)cc1 + [H] (hydrogen atom)	114.4
C-C	C[C]=CC(=O)OC + Clc1cc[c]cc1	112.6
C-H	COC(=O)C=C(C)c1[c]cc(Cl)cc1 + [H] (hydrogen atom)	112.0
C-H	COC(=O)[C]=C(C)c1ccc(Cl)cc1 + [H] (hydrogen atom)	110.7
C-C	CO[C]=O + [CH]=C(C)c1ccc(Cl)cc1	105.5
C-H	[CH2]OC(=O)C=C(C)c1ccc(Cl)cc1 + [H] (hydrogen atom)	98.7
C-O	C[O] (methoxy radical) + CC(=C[C]=O)c1ccc(Cl)cc1	98.3
C-Cl	COC(=O)C=C(C)c1cc[c]cc1 + [Cl] (chlorine atom)	97.1
C-C	COC(=O)C=[C]c1ccc(Cl)cc1 + [CH3] (methyl radical)	94.5
C-H	[CH2]C(=CC(=O)OC)c1ccc(Cl)cc1 + [H] (hydrogen atom)	88.7
C-O	[CH3] (methyl radical) + CC(=CC([O])=O)c1ccc(Cl)cc1	87.2

## O=CCC(CC1CC1)C1CC1

bond	radicals formed	bond dissociation enthalpy (kcal/mol)
C-H	O=CCC(CC1CC1)C1[CH]C1 + [H] (hydrogen atom)	108.8
C-H	O=CCC(CC1[CH]C1)C1CC1 + [H] (hydrogen atom)	108.8
C-H	O=CCC(CC1CC1)[C]1CC1 + [H] (hydrogen atom)	106.3
C-H	O=CCC(C[C]1CC1)C1CC1 + [H] (hydrogen atom)	106.2
C-C	[CH2]C(CC=O)C1CC1 + [CH]1CC1	99.1
C-C	O=CC[CH]CC1CC1 + [CH]1CC1	98.1
C-H	O=CCC([CH]C1CC1)C1CC1 + [H] (hydrogen atom)	97.9
C-H	O=CC[C](CC1CC1)C1CC1 + [H] (hydrogen atom)	96.0
C-H	O=C[CH]C(CC1CC1)C1CC1 + [H] (hydrogen atom)	90.6
C-H	O=[C]CC(CC1CC1)C1CC1 + [H] (hydrogen atom)	89.0
C-C	[CH]=O (formyl radical) + [CH2]C(CC1CC1)C1CC1	84.3
C-C	O=CC[CH]C1CC1 + [CH2]C1CC1	84.0
C-C	[CH2]C=O + [CH](CC1CC1)C1CC1	80.5

## CC#CBr

bond	radicals formed	bond dissociation enthalpy (kcal/mol)
C-C	[CH3] (methyl radical) + [C]#CBr	125.2
C-Br	[C]#CC + [Br] (bromine atom)	95.5
C-H	[CH2]C#CBr + [H] (hydrogen atom)	91.1